# Geometry and vibrations of O=[N+]([O-])c1ccc(NO)cc1Sc1ccccc1, C12H10N2O3S, calculated (gas phase, Å, at the energy minimum)

Frequencies (harmonic, cm-1): 13, 36, 53, 64, 84, 129, 153, 172, 186, 242, 282, 304, 313, 343, 362, 410, 430, 442, 450, 497, 526, 575, 586, 623, 653, 684, 696, 706, 718, 758, 768, 782, 836, 862, 862, 888, 940, 961, 981, 993, 1011, 1017, 1045, 1054, 1070, 1092, 1121, 1140, 1174, 1182, 1196, 1267, 1281, 1306, 1344, 1350, 1376, 1397, 1418, 1474, 1500, 1507, 1514, 1568, 1622, 1624, 1632, 1654, 3183, 3188, 3191, 3196, 3203, 3210, 3236, 3247, 3536, 3818
Zero-point energy: 129.1 kcal/mol
Entropy at 298.15 K (vibrations below 60 cm^-1 counted as 60): 530.0 J/(mol K)
Rotational constants (GHz): 0.547, 0.296, 0.206

28
O=[N+]([O-])c1ccc(NO)cc1Sc1ccccc1
O -3.9416 0.9265 0.5945
N -3.9185 0.1742 -0.3745
O -4.9193 -0.2489 -0.9380
C -2.6180 -0.2294 -0.8779
C -2.6085 -0.9803 -2.0522
C -1.4200 -1.3998 -2.6027
C -0.2217 -1.0614 -1.9637
N 0.9810 -1.4248 -2.5885
O 2.0670 -1.4998 -1.6827
C -0.2298 -0.3213 -0.7915
C -1.4292 0.1144 -0.2148
S -1.4285 1.0442 1.2869
C 0.2967 1.0180 1.7033
C 0.8354 -0.0630 2.4011
C 2.1747 -0.0508 2.7715
C 2.9751 1.0442 2.4588
C 2.4361 2.1278 1.7740
C 1.0975 2.1163 1.3944
H -3.5551 -1.2200 -2.5094
H -1.4115 -1.9742 -3.5187
H 0.9082 -2.3364 -3.0202
H 2.6865 -0.8517 -2.0273
H 0.7111 -0.0928 -0.3212
H 0.2036 -0.9064 2.6430
H 2.5914 -0.8914 3.3079
H 4.0153 1.0534 2.7521
H 3.0547 2.9815 1.5359
H 0.6675 2.9520 0.8601